Conformers (calculated, gas phase, atoms numbered as in the SMILES, hydrogens last, machine-learned potential, ±0.4 kJ/mol)

**C=C(C)[C@@H](O)Cc1ccc(C#N)cc1**

{"conformer": "1", "shape": "C1-C2-C4-O5 117°; C2-C4-O5-H21 -60°; C2-C4-C6-C7 170°; C4-C6-C7-C8 80°", "delta_e_kj_per_mol": 0.0}
{"conformer": "2", "shape": "C1-C2-C4-O5 -15°; C2-C4-O5-H21 -49°; C2-C4-C6-C7 -56°; C4-C6-C7-C8 105°", "delta_e_kj_per_mol": 0.0}
{"conformer": "3", "shape": "C1-C2-C4-O5 124°; C2-C4-O5-H21 -57°; C2-C4-C6-C7 65°; C4-C6-C7-C8 79°", "delta_e_kj_per_mol": 0.2}
{"conformer": "4", "shape": "C1-C2-C4-O5 -17°; C2-C4-O5-H21 -57°; C2-C4-C6-C7 170°; C4-C6-C7-C8 84°", "delta_e_kj_per_mol": 1.0}
{"conformer": "5", "shape": "C1-C2-C4-O5 -32°; C2-C4-O5-H21 -45°; C2-C4-C6-C7 60°; C4-C6-C7-C8 77°", "delta_e_kj_per_mol": 2.4}

**CC(C)c1ncc(OCCOc2c[nH]nc2CN)nc1O**

{"conformer": "1", "shape": "C1-C2-C4-N5 -53°; C6-C7-O8-C9 176°; C7-O8-C9-C10 82°; O8-C9-C10-O11 -157°; C9-C10-O11-C12 72°; hydrogen bond O21-H···N15 2.06 Å", "delta_e_kj_per_mol": 0.0}
{"conformer": "2", "shape": "C1-C2-C4-N5 76°; C6-C7-O8-C9 -163°; C7-O8-C9-C10 92°; O8-C9-C10-O11 -64°; C9-C10-O11-C12 178°", "delta_e_kj_per_mol": 8.5}
{"conformer": "3", "shape": "C1-C2-C4-N5 -47°; C6-C7-O8-C9 169°; C7-O8-C9-C10 -106°; O8-C9-C10-O11 66°; C9-C10-O11-C12 74°", "delta_e_kj_per_mol": 9.1}
{"conformer": "4", "shape": "C1-C2-C4-N5 117°; C6-C7-O8-C9 -180°; C7-O8-C9-C10 -180°; O8-C9-C10-O11 -179°; C9-C10-O11-C12 -179°", "delta_e_kj_per_mol": 11.0}
{"conformer": "5", "shape": "C1-C2-C4-N5 -37°; C6-C7-O8-C9 -178°; C7-O8-C9-C10 177°; O8-C9-C10-O11 -179°; C9-C10-O11-C12 179°", "delta_e_kj_per_mol": 13.4}

**O=C(Nc1cccnc1)Nc1nnc2c(n1)CCOC2**

{"conformer": "1", "shape": "O1-C2-N3-C4 2°; C2-N3-C4-C5 -3°; O1-C2-N10-C11 -178°; C2-N10-C11-N12 -3°; hydrogen bond N3-H···N12 1.88 Å", "delta_e_kj_per_mol": 0.0}
{"conformer": "2", "shape": "O1-C2-N3-C4 -1°; C2-N3-C4-C5 -180°; O1-C2-N10-C11 179°; C2-N10-C11-N12 2°; hydrogen bond N3-H···N12 1.88 Å", "delta_e_kj_per_mol": 4.7}
{"conformer": "3", "shape": "O1-C2-N3-C4 1°; C2-N3-C4-C5 3°; O1-C2-N10-C11 -179°; C2-N10-C11-N12 179°; hydrogen bond N3-H···N16 1.91 Å", "delta_e_kj_per_mol": 4.8}

**NC[C@@H]1C=C(C2CC2)C1**

{"conformer": "1", "shape": "H10-N1-C2-C3 59°; N1-C2-C3-C4 171°; C4-C5-C6-C7 -79°", "delta_e_kj_per_mol": 0.0}
{"conformer": "2", "shape": "H10-N1-C2-C3 -180°; N1-C2-C3-C4 174°; C4-C5-C6-C7 7°", "delta_e_kj_per_mol": 0.7}
{"conformer": "3", "shape": "H10-N1-C2-C3 -60°; N1-C2-C3-C4 52°; C4-C5-C6-C7 6°", "delta_e_kj_per_mol": 1.0}
{"conformer": "4", "shape": "H10-N1-C2-C3 -175°; N1-C2-C3-C4 169°; C4-C5-C6-C7 76°", "delta_e_kj_per_mol": 1.2}
{"conformer": "5", "shape": "H10-N1-C2-C3 -175°; N1-C2-C3-C4 170°; C4-C5-C6-C7 -78°", "delta_e_kj_per_mol": 1.5}

**CC[Si@@](C)(CCl)c1cccc(C#Cc2nc(N)co2)c1**

{"conformer": "1", "shape": "C1-C2-Si3-C4 61°; C2-Si3-C5-Cl6 -62°; C2-Si3-C7-C8 139°; N15-C16-N17-H34 152°", "delta_e_kj_per_mol": 0.0}
{"conformer": "2", "shape": "C1-C2-Si3-C4 61°; C2-Si3-C5-Cl6 -62°; C2-Si3-C7-C8 142°; N15-C16-N17-H34 24°", "delta_e_kj_per_mol": 0.0}
{"conformer": "3", "shape": "C1-C2-Si3-C4 62°; C2-Si3-C5-Cl6 -61°; C2-Si3-C7-C8 -40°; N15-C16-N17-H34 -23°", "delta_e_kj_per_mol": 0.1}
{"conformer": "4", "shape": "C1-C2-Si3-C4 60°; C2-Si3-C5-Cl6 -61°; C2-Si3-C7-C8 -31°; N15-C16-N17-H34 -24°", "delta_e_kj_per_mol": 0.4}
{"conformer": "5", "shape": "C1-C2-Si3-C4 -66°; C2-Si3-C5-Cl6 53°; C2-Si3-C7-C8 -46°; N15-C16-N17-H34 151°", "delta_e_kj_per_mol": 0.5}

**COCC(O)(O)P(C)C**

{"conformer": "1", "shape": "C1-O2-C3-C4 91°; O2-C3-C4-O5 -78°; C3-C4-O5-H15 176°; C3-C4-O6-H16 -34°; C3-C4-P7-C8 42°; hydrogen bond O6-H···O2 2.07 Å", "delta_e_kj_per_mol": 0.0}
{"conformer": "2", "shape": "C1-O2-C3-C4 180°; O2-C3-C4-O5 -62°; C3-C4-O5-H15 44°; C3-C4-O6-H16 -44°; C3-C4-P7-C8 -77°; hydrogen bond O5-H···O2 2.25 Å; hydrogen bond O6-H···O2 2.22 Å", "delta_e_kj_per_mol": 1.2}
{"conformer": "3", "shape": "C1-O2-C3-C4 -96°; O2-C3-C4-O5 -46°; C3-C4-O5-H15 38°; C3-C4-O6-H16 -163°; C3-C4-P7-C8 -175°; hydrogen bond O5-H···O2 2.11 Å", "delta_e_kj_per_mol": 2.0}
{"conformer": "4", "shape": "C1-O2-C3-C4 180°; O2-C3-C4-O5 -61°; C3-C4-O5-H15 43°; C3-C4-O6-H16 -43°; C3-C4-P7-C8 -51°; hydrogen bond O5-H···O2 2.22 Å; hydrogen bond O6-H···O2 2.23 Å", "delta_e_kj_per_mol": 7.8}